# Exchange of bromine for chlorine with Cl by substituent, calculated (gas phase, 298.15 K, machine-learned potential, ±2 kJ/mol)

{"substituent": "acetamido", "molecule": "CC(=O)NC(Br)CCN", "product": "CC(=O)NC(Cl)CCN + Br", "reaction_enthalpy_kj_per_mol": 9.0}
{"substituent": "propynyl", "molecule": "CC#CC(Br)CCN", "product": "CC#CC(Cl)CCN + Br", "reaction_enthalpy_kj_per_mol": 10.7}
{"substituent": "methoxy", "molecule": "COC(Br)CCN", "product": "COC(Cl)CCN + Br", "reaction_enthalpy_kj_per_mol": 7.1}
{"substituent": "cyclobutyl", "molecule": "NCCC(Br)C1CCC1", "product": "NCCC(Cl)C1CCC1 + Br", "reaction_enthalpy_kj_per_mol": 9.2}
{"substituent": "methyl", "molecule": "CC(Br)CCN", "product": "CC(Cl)CCN + Br", "reaction_enthalpy_kj_per_mol": 7.8}